Geometry and vibrations of O=[N+]([O-])[C@H]1O[C@@H]1c1ccco1, C6H5NO4, computed (gas phase, Å, at the energy minimum)

Harmonic vibrations (cm^-1): 47, 66, 89, 136, 213, 278, 382, 431, 505, 606, 657, 689, 754, 759, 790, 826, 843, 888, 900, 946, 952, 984, 1034, 1103, 1125, 1152, 1189, 1241, 1249, 1299, 1311, 1398, 1429, 1442, 1551, 1629, 1654, 3179, 3217, 3260, 3272, 3296
Zero-point energy: 3.024 eV
Entropy at 298.15 K (vibrations below 60 cm^-1 counted as 60): 400.7 J/(mol K)
Rotational constants (GHz): 3.435, 0.576, 0.549

16
C6H5NO4
O 0.13 3.69 -0.46
N -0.49 2.90 -1.13
O -1.49 3.13 -1.80
C -0.04 1.48 -1.14
O 1.31 1.28 -0.90
C 0.38 0.90 0.14
C 0.21 -0.52 0.43
C 0.23 -1.21 1.60
C 0.00 -2.58 1.25
C -0.13 -2.60 -0.10
O -0.01 -1.35 -0.62
H -0.53 0.92 -1.93
H 0.40 1.57 0.99
H 0.38 -0.80 2.58
H -0.05 -3.42 1.91
H -0.30 -3.39 -0.81